Bonds broken and formed (computed, gas phase, 298.15 K, bond dissociation enthalpies in kJ/mol, from a machine-learned potential, ±3 kJ/mol)

CS(=O)(=O)c1nsnc1OC1CCCCC1 + CCl → C + O=S(=O)(CCl)c1nsnc1OC1CCCCC1: ΔH 7.9 kJ/mol
  broken: H-C in CS(=O)(=O)c1nsnc1OC1CCCCC1 438.6, C-Cl in CCl 349.7
  formed: H-C in C 438.0, C-Cl in O=S(=O)(CCl)c1nsnc1OC1CCCCC1 342.4